Geometry, calculated (gas phase, Å, at the energy minimum)

**COC/C=C(/O)CC1CCC1, C9H16O2**

27
COC/C=C(/O)CC1CCC1 C9H16O2
C 3.396 0.009 1.288
O 2.586 -0.625 2.252
C 1.221 -0.665 1.861
C 0.965 -1.616 0.738
C 0.537 -1.295 -0.489
O 0.308 -2.241 -1.453
C 0.197 0.062 -1.014
C -1.305 0.264 -1.125
C -2.130 0.415 0.174
C -2.995 1.465 -0.559
C -1.835 1.647 -1.563
H 4.412 0.006 1.674
H 3.372 -0.516 0.330
H 3.077 1.045 1.128
H 0.878 0.344 1.611
H 0.684 -0.987 2.752
H 1.164 -2.662 0.954
H 0.492 -3.109 -1.084
H 0.653 0.161 -2.002
H 0.622 0.834 -0.375
H -1.738 -0.517 -1.751
H -1.528 0.881 0.956
H -2.617 -0.468 0.579
H -3.856 1.000 -1.035
H -3.325 2.335 0.002
H -2.077 1.794 -2.613
H -1.156 2.437 -1.238

Rotational constants (GHz): 1.681, 0.566, 0.501

**COC/C=C(\O)CC1CCC1, C9H16O2**

27
COC/C=C(\O)CC1CCC1 C9H16O2
C 1.453 -0.414 -2.824
O 2.220 -1.318 -2.047
C 2.899 -0.663 -0.974
C 1.977 -0.201 0.118
C 0.887 -0.882 0.499
O 0.481 -2.035 -0.099
C -0.049 -0.452 1.579
C -1.409 -0.061 1.027
C -1.506 1.216 0.163
C -2.854 1.525 0.851
C -2.440 0.568 1.991
H 2.100 0.345 -3.271
H 0.690 0.079 -2.218
H 0.980 -0.995 -3.610
H 3.610 -1.404 -0.606
H 3.472 0.180 -1.370
H 2.215 0.713 0.641
H 1.033 -2.161 -0.888
H 0.385 0.395 2.112
H -0.165 -1.274 2.290
H -1.851 -0.906 0.499
H -1.495 1.106 -0.920
H -0.737 1.934 0.453
H -3.067 2.560 1.108
H -3.690 1.122 0.281
H -1.938 1.107 2.796
H -3.201 -0.081 2.417

Rotational constants (GHz): 2.152, 0.555, 0.506